# Bond strengths, computed (isolated molecules, 298.15 K, machine-learned potential, ±2 kJ/mol)

## CC(C)(CO)CO

bond: radicals formed | bond dissociation enthalpy (kJ/mol)
O-H: CC(C)(C[O])CO + [H] | 442.0
C-H: [CH2]C(C)(CO)CO + [H] | 424.5
C-H: CC(C)([CH]O)CO + [H] | 402.7
C-O: [CH2]C(C)(C)CO + [OH] | 401.3
C-C: [CH3] + C[C](CO)CO | 373.4
C-C: C[C](C)CO + [CH2]O | 360.3

## CC(C)(CO)Cc1ccccc1

C-H: CC(C)(CO)Cc1cc[c]cc1 + [H] | 471.8
C-H: CC(C)(CO)Cc1c[c]ccc1 + [H] | 470.2
C-H: CC(C)(CO)Cc1[c]cccc1 + [H] | 469.6
O-H: CC(C)(C[O])Cc1ccccc1 + [H] | 436.9
C-C: [CH2]C(C)(C)CO + [c]1ccccc1 | 433.2
C-H: [CH2]C(C)(CO)Cc1ccccc1 + [H] | 425.4
C-H: CC(C)([CH]O)Cc1ccccc1 + [H] | 400.3
C-O: [CH2]C(C)(C)Cc1ccccc1 + [OH] | 399.9
C-H: CC(C)([CH]c1ccccc1)CO + [H] | 383.5
C-C: [CH3] + C[C](CO)Cc1ccccc1 | 367.1
C-C: C[C](C)Cc1ccccc1 + [CH2]O | 354.5
C-C: C[C](C)CO + [CH2]c1ccccc1 | 318.3

## CC(C)(CS(C)(=O)=O)C(=O)O

O-H: CC(C)(CS(C)(=O)=O)C([O])=O + [H] | 462.7
C-O: CC(C)([C]=O)CS(C)(=O)=O + [OH] | 458.4
C-H: [CH2]S(=O)(=O)CC(C)(C)C(=O)O + [H] | 440.2
C-H: [CH2]C(C)(CS(C)(=O)=O)C(=O)O + [H] | 431.3
C-H: CC(C)([CH]S(C)(=O)=O)C(=O)O + [H] | 419.7
C-C: C[C](C)CS(C)(=O)=O + O=[C]O | 361.4
C-C: C[C](C)C(=O)O + [CH2]S(C)(=O)=O | 340.6
C-C: [CH3] + C[C](CS(C)(=O)=O)C(=O)O | 324.1
C-S: CC(C)(C[S](=O)=O)C(=O)O + [CH3] | 301.4
C-S: [CH2]C(C)(C)C(=O)O + C[S](=O)=O | 299.9

## CC(C)(CS(C)(=O)=O)C(N)=O

N-H: CC(C)(CS(C)(=O)=O)C([NH])=O + [H] | 471.7
C-H: [CH2]S(=O)(=O)CC(C)(C)C(N)=O + [H] | 437.3
C-H: [CH2]C(C)(CS(C)(=O)=O)C(N)=O + [H] | 424.2
C-N: CC(C)([C]=O)CS(C)(=O)=O + [NH2] | 421.1
C-H: CC(C)([CH]S(C)(=O)=O)C(N)=O + [H] | 415.8
C-C: C[C](C)C(N)=O + [CH2]S(C)(=O)=O | 354.5
C-C: C[C](C)CS(C)(=O)=O + N[C]=O | 345.9
C-C: [CH3] + C[C](CS(C)(=O)=O)C(N)=O | 331.3
C-S: CC(C)(C[S](=O)=O)C(N)=O + [CH3] | 304.4
C-S: [CH2]C(C)(C)C(N)=O + C[S](=O)=O | 303.9

## CC(C)(CS(C)(=O)=O)C1CC1

C-H: CC(C)(CS(C)(=O)=O)C1[CH]C1 + [H] | 452.4
C-H: CC(C)(CS(C)(=O)=O)[C]1CC1 + [H] | 440.6
C-H: [CH2]S(=O)(=O)CC(C)(C)C1CC1 + [H] | 435.5
C-H: [CH2]C(C)(CS(C)(=O)=O)C1CC1 + [H] | 426.5
C-H: CC(C)([CH]S(C)(=O)=O)C1CC1 + [H] | 418.0
C-C: C[C](C)CS(C)(=O)=O + [CH]1CC1 | 383.2
C-C: C[C](C)C1CC1 + [CH2]S(C)(=O)=O | 362.0
C-C: [CH3] + C[C](CS(C)(=O)=O)C1CC1 | 336.8
C-S: [CH2]C(C)(C)C1CC1 + C[S](=O)=O | 299.4
C-S: CC(C)(C[S](=O)=O)C1CC1 + [CH3] | 292.5

## CC(C)(CS(C)(=O)=O)[N+](=O)[O-]

C-H: [CH2]S(=O)(=O)CC(C)(C)[N+](=O)[O-] + [H] | 438.1
C-H: [CH2]C(C)(CS(C)(=O)=O)[N+](=O)[O-] + [H] | 433.9
C-H: CC(C)([CH]S(C)(=O)=O)[N+](=O)[O-] + [H] | 419.2
C-C: C[C](C)[N+](=O)[O-] + [CH2]S(C)(=O)=O | 348.8
C-C: [CH3] + C[C](CS(C)(=O)=O)[N+](=O)[O-] | 340.6
C-S: CC(C)(C[S](=O)=O)[N+](=O)[O-] + [CH3] | 303.5
C-S: [CH2]C(C)(C)[N+](=O)[O-] + C[S](=O)=O | 292.1
C-N: C[C](C)CS(C)(=O)=O + O=[N+][O-] | 236.7

## CC(C)(CS(C)(=O)=O)c1ccccc1

C-H: CC(C)(CS(C)(=O)=O)c1cc[c]cc1 + [H] | 473.3
C-H: CC(C)(CS(C)(=O)=O)c1c[c]ccc1 + [H] | 471.0
C-H: CC(C)(CS(C)(=O)=O)c1[c]cccc1 + [H] | 464.4
C-H: [CH2]S(=O)(=O)CC(C)(C)c1ccccc1 + [H] | 436.2
C-H: [CH2]C(C)(CS(C)(=O)=O)c1ccccc1 + [H] | 426.9
C-H: CC(C)([CH]S(C)(=O)=O)c1ccccc1 + [H] | 418.7
C-C: C[C](C)CS(C)(=O)=O + [c]1ccccc1 | 401.5
C-C: C[C](C)c1ccccc1 + [CH2]S(C)(=O)=O | 328.2
C-C: [CH3] + C[C](CS(C)(=O)=O)c1ccccc1 | 308.1
C-S: [CH2]C(C)(C)c1ccccc1 + C[S](=O)=O | 302.4
C-S: CC(C)(C[S](=O)=O)c1ccccc1 + [CH3] | 299.5

## CC(C)(CS)C(=O)O

O-H: CC(C)(CS)C([O])=O + [H] | 457.1
C-O: CC(C)([C]=O)CS + [OH] | 455.8
C-H: [CH2]C(C)(CS)C(=O)O + [H] | 428.3
C-H: CC(C)([CH]S)C(=O)O + [H] | 396.0
C-C: C[C](C)CS + O=[C]O | 368.4
S-H: CC(C)(C[S])C(=O)O + [H] | 365.8
C-C: [CH3] + C[C](CS)C(=O)O | 332.1
C-S: [CH2]C(C)(C)C(=O)O + [SH] | 317.7
C-C: C[C](C)C(=O)O + [CH2]S | 308.6